A relaxed molecule: calculated positions (nm); atoms in no particular order

18
C6H9FO2
C -0.0088 0.1605 0.0361
O 0.2160 0.1717 -0.0220
C -0.1297 0.1032 0.0452
H 0.0733 -0.1046 0.0341
F 0.3264 -0.1079 0.0609
C 0.1234 -0.0468 -0.0434
H -0.2145 0.1608 0.0808
H 0.3228 -0.0275 -0.1229
H 0.2644 -0.1955 -0.1082
H -0.3002 -0.1658 -0.0006
H -0.3618 0.0004 -0.0114
O -0.1569 -0.0241 0.0107
H -0.0021 0.2646 0.0640
C 0.1178 0.1009 -0.0099
H -0.3091 -0.0654 0.1457
C 0.2642 -0.0966 -0.0628
H 0.0653 -0.0627 -0.1347
C -0.2904 -0.0651 0.0383

Bonds of each atom but hydrogen, with their lengths:
C1: C3 0.1341, H13 0.1080, C14 0.1473
O2: C14 0.1217
C3: C1 0.1341, H7 0.1085, O12 0.1347
F5: C16 0.1389
C6: H4 0.1089, C14 0.1516, C16 0.1506, H17 0.1094
O12: C3 0.1347, C18 0.1424
C14: C1 0.1473, O2 0.1217, C6 0.1516
C16: F5 0.1389, C6 0.1506, H8 0.1087, H9 0.1088
C18: H10 0.1084, H11 0.1089, O12 0.1424, H15 0.1090

Double bonds: C1=C3, O2=C14

C3=C1 Z: O12 and C14 on the same side

SMILES: CO/C=C\C(=O)CCF

Atoms in the order of the SMILES: C18, O12, C3, C1, C14, O2, C6, C16, F5